## Enthalpies of homolysis (computed, isolated molecules, 298.15 K, machine-learned potential, ±0.4 kcal/mol)

### ON=CCBr

bond: radicals formed | enthalpy of homolysis (kcal/mol)
C-Br: [CH2]C=NO + [Br] | 55.0
N-O: [OH] + [N]=CCBr | 63.0
O-H: [O]N=CCBr + [H] | 85.0
C-H: ON=C[CH]Br + [H] | 86.8
C-C: [CH]=NO + [CH2]Br | 95.6
C-H: ON=[C]CBr + [H] | 106.6

### ON=CCC(F)(F)F

N-O: [OH] + [N]=CCC(F)(F)F | 63.3
C-C: [CH2]C=NO + F[C](F)F | 85.4
O-H: [O]N=CCC(F)(F)F + [H] | 85.5
C-H: ON=C[CH]C(F)(F)F + [H] | 89.3
C-C: [CH]=NO + [CH2]C(F)(F)F | 98.7
C-H: ON=[C]CC(F)(F)F + [H] | 106.4
C-F: ON=CC[C](F)F + [F] | 127.7

### ON=CCC(F)F

N-O: [OH] + [N]=CCC(F)F | 62.6
C-C: [CH2]C=NO + F[CH]F | 80.5
O-H: [O]N=CCC(F)F + [H] | 84.9
C-H: ON=C[CH]C(F)F + [H] | 87.8
C-C: [CH]=NO + [CH2]C(F)F | 98.4
C-H: ON=CC[C](F)F + [H] | 101.9
C-H: ON=[C]CC(F)F + [H] | 105.4
C-F: ON=CC[CH]F + [F] | 121.3

### ON=CCC1CC1

N-O: [OH] + [N]=CCC1CC1 | 61.5
C-H: ON=C[CH]C1CC1 + [H] | 83.1
C-C: [CH2]C=NO + [CH]1CC1 | 84.1
O-H: [O]N=CCC1CC1 + [H] | 84.4
C-C: [CH]=NO + [CH2]C1CC1 | 94.2
C-H: ON=[C]CC1CC1 + [H] | 104.4
C-H: ON=CC[C]1CC1 + [H] | 106.7
C-H: ON=CCC1[CH]C1 + [H] | 108.9

### ON=CCC1CCC1

N-O: [OH] + [N]=CCC1CCC1 | 61.5
C-C: [CH2]C=NO + [CH]1CCC1 | 76.2
O-H: [O]N=CCC1CCC1 + [H] | 84.2
C-H: ON=C[CH]C1CCC1 + [H] | 84.8
C-C: [CH]=NO + [CH2]C1CCC1 | 96.3
C-H: ON=CC[C]1CCC1 + [H] | 99.1
C-H: ON=CCC1C[CH]C1 + [H] | 100.0
C-H: ON=CCC1[CH]CC1 + [H] | 100.7
C-H: ON=[C]CC1CCC1 + [H] | 103.7

### ON=CCC1CO1

N-O: [OH] + [N]=CCC1CO1 | 61.8
C-C: [CH2]C=NO + [CH]1CO1 | 81.4
O-H: [O]N=CCC1CO1 + [H] | 84.4
C-H: ON=C[CH]C1CO1 + [H] | 84.8
C-C: [CH]=NO + [CH2]C1CO1 | 94.5
C-H: ON=CC[C]1CO1 + [H] | 102.8
C-H: ON=CCC1[CH]O1 + [H] | 103.9
C-H: ON=[C]CC1CO1 + [H] | 104.5

### ON=CCOc1ccccc1

C-O: [CH2]C=NO + [O]c1ccccc1 | 51.1
N-O: [OH] + [N]=CCOc1ccccc1 | 62.8
C-H: ON=C[CH]Oc1ccccc1 + [H] | 82.9
O-H: [O]N=CCOc1ccccc1 + [H] | 84.4
C-C: [CH]=NO + [CH2]Oc1ccccc1 | 93.8
C-O: [O]CC=NO + [c]1ccccc1 | 101.8
C-H: ON=[C]COc1ccccc1 + [H] | 106.6
C-H: ON=CCOc1c[c]ccc1 + [H] | 112.7
C-H: ON=CCOc1[c]cccc1 + [H] | 113.0
C-H: ON=CCOc1cc[c]cc1 + [H] | 113.7

### ON=CCS

C-S: [CH2]C=NO + [SH] | 60.0
N-O: [OH] + [N]=CCS | 62.3
C-H: ON=C[CH]S + [H] | 83.0
O-H: [O]N=CCS + [H] | 84.9
S-H: ON=CC[S] + [H] | 87.9
C-C: [CH]=NO + [CH2]S | 90.6
C-H: ON=[C]CS + [H] | 106.0